Vibrations, computed (gas phase, harmonic)

**FC(F)(F)CO/C=C\c1cccs1, C8H7F3OS**

Harmonic vibrations (cm^-1): 15, 35, 48, 86, 105, 199, 225, 251, 285, 378, 425, 441, 537, 540, 544, 566, 602, 664, 673, 709, 738, 754, 787, 838, 850, 872, 909, 916, 964, 1026, 1069, 1098, 1175, 1201, 1206, 1230, 1254, 1288, 1322, 1358, 1373, 1426, 1446, 1476, 1494, 1558, 1708, 3061, 3145, 3184, 3205, 3208, 3226, 3253
Zero-point energy: 365 kJ/mol
Entropy at 298.15 K (vibrations below 60 cm^-1 counted as 60): 460.7 J/(mol K)
Rotational constants (GHz): 1.808, 0.330, 0.305

**FC(F)(F)O/C=C/OCc1ccccc1, C10H9F3O2**

Harmonic vibrations (cm^-1): 17, 29, 31, 64, 88, 154, 187, 231, 301, 324, 348, 407, 409, 445, 466, 481, 552, 618, 626, 632, 682, 705, 708, 747, 796, 823, 862, 900, 925, 949, 986, 991, 1009, 1018, 1040, 1050, 1105, 1163, 1174, 1197, 1210, 1217, 1242, 1256, 1297, 1305, 1327, 1339, 1350, 1361, 1406, 1489, 1502, 1534, 1636, 1656, 1724, 3028, 3107, 3166, 3184, 3192, 3201, 3210, 3220, 3242
Zero-point energy: 464 kJ/mol
Entropy at 298.15 K (vibrations below 60 cm^-1 counted as 60): 483.6 J/(mol K)
Rotational constants (GHz): 0.893, 0.379, 0.315

**FC(F)(F)OCO/C=C/Oc1ccccc1, C10H9F3O3**

Harmonic vibrations (cm^-1): 14, 28, 31, 44, 79, 115, 162, 216, 225, 298, 324, 357, 383, 420, 442, 478, 512, 536, 595, 606, 618, 639, 660, 703, 711, 768, 818, 836, 849, 858, 908, 936, 981, 999, 1016, 1016, 1044, 1058, 1100, 1144, 1169, 1178, 1191, 1213, 1221, 1267, 1275, 1314, 1324, 1339, 1340, 1356, 1363, 1460, 1492, 1524, 1530, 1640, 1650, 1727, 3083, 3165, 3186, 3192, 3196, 3205, 3209, 3215, 3238
Zero-point energy: 477 kJ/mol
Entropy at 298.15 K (vibrations below 60 cm^-1 counted as 60): 503.2 J/(mol K)
Rotational constants (GHz): 1.062, 0.233, 0.201

**FC(F)(F)c1ccc(/C=C/OCBr)cc1, C10H8BrF3O**

Harmonic vibrations (cm^-1): 6, 28, 42, 51, 98, 134, 190, 212, 221, 272, 342, 345, 395, 411, 431, 451, 519, 539, 585, 605, 625, 646, 681, 750, 780, 824, 851, 866, 880, 956, 969, 977, 990, 1008, 1035, 1092, 1129, 1175, 1176, 1206, 1208, 1254, 1278, 1319, 1330, 1342, 1356, 1360, 1372, 1445, 1499, 1559, 1620, 1666, 1698, 3095, 3184, 3190, 3192, 3204, 3210, 3212, 3221
Zero-point energy: 427 kJ/mol
Entropy at 298.15 K (vibrations below 60 cm^-1 counted as 60): 502.8 J/(mol K)
Rotational constants (GHz): 1.446, 0.128, 0.121

**FC(F)(F)c1ccc(/C=C\OCBr)cc1, C10H8BrF3O**

Harmonic vibrations (cm^-1): 2, 12, 26, 59, 93, 107, 168, 201, 266, 280, 309, 352, 405, 411, 420, 471, 553, 584, 589, 609, 626, 642, 738, 740, 772, 779, 827, 852, 866, 933, 938, 978, 995, 1034, 1037, 1093, 1134, 1156, 1174, 1204, 1213, 1227, 1258, 1298, 1330, 1344, 1354, 1361, 1438, 1454, 1506, 1558, 1619, 1666, 1712, 3093, 3173, 3183, 3194, 3202, 3206, 3212, 3246
Zero-point energy: 426 kJ/mol
Entropy at 298.15 K (vibrations below 60 cm^-1 counted as 60): 505.0 J/(mol K)
Rotational constants (GHz): 1.289, 0.128, 0.123